**Calculated isomers of C3H3NO4 (gas phase, 298.15 K, ±0.18 kcal/mol)**

isomer	enthalpy above the lowest of these (kcal/mol)
O=C/C=C/O[N+](=O)[O-]	0.0
O=C/C=C\O[N+](=O)[O-]	1.7